Computed enthalpies of isomers of C8H10O2 (gas phase, 298.15 K, ±0.5 kcal/mol)

isomer	ΔH relative to the lowest isomer listed (kcal/mol)
C#CC[C@@H]1CC[C@H]1C(=O)O	20.6
COc1ccc(C2CC2)o1	24.5
O=C[C@@H]1C=CCC[C@H]1C=O	0.0
CC#C[C@@H]1CC[C@@H](O)C1=O	18.9